Calculated bond dissociation enthalpies of ON=Cc1nncs1 (isolated molecules, 298.15 K, ±1.9 kJ/mol)

| bond | radicals formed | bond dissociation enthalpy (kJ/mol) |
| --- | --- | --- |
| N-O | hydroxyl radical ([OH]) + [N]=Cc1nncs1 | 269.5 |
| O-H | [O]N=Cc1nncs1 + hydrogen atom ([H]) | 351.7 |
| C-H | ON=[C]c1nncs1 + hydrogen atom ([H]) | 451.6 |
| C-C | [CH]=NO + [c]1nncs1 | 476.6 |
| C-H | ON=Cc1nn[c]s1 + hydrogen atom ([H]) | 477.2 |